## Proton affinities of C=CCC=Cc1cccc(OC(C)=O)c1, computed (gas phase, 298.15 K, from a machine-learned potential, ±0.6 kcal/mol)

ion formed,atom,proton affinity (kcal/mol)
C=CCC=Cc1cccc(OC(C)=[OH+])c1,O,202.5
C=CCC=Cc1cccc([OH+]C(C)=O)c1,O,183.9